# Bond strengths (calculated, gas phase, 298.15 K, ±2 kJ/mol)

## COc1ccc([SiH2]CC(F)F)cc1

bond: radicals formed, bond dissociation enthalpy (kJ/mol)
- C-O: [CH3] + [O]c1ccc([SiH2]CC(F)F)cc1, 278
- C-O: C[O] + FC(F)C[SiH2]c1cc[c]cc1, 428
- C-Si: COc1cc[c]cc1 + FC(F)C[SiH2], 430
- C-Si: COc1ccc([SiH2])cc1 + [CH2]C(F)F, 373
- C-C: [CH2][SiH2]c1ccc(OC)cc1 + F[CH]F, 395
- C-F: COc1ccc([SiH2]C[CH]F)cc1 + [F], 505
- C-H: [CH2]Oc1ccc([SiH2]CC(F)F)cc1 + [H], 410
- C-H: COc1[c]cc([SiH2]CC(F)F)cc1 + [H], 470
- C-H: COc1c[c]c([SiH2]CC(F)F)cc1 + [H], 465
- Si-H: COc1ccc([SiH]CC(F)F)cc1 + [H], 385
- C-H: COc1ccc([SiH2][CH]C(F)F)cc1 + [H], 422
- C-H: COc1ccc([SiH2]C[C](F)F)cc1 + [H], 422

## OCCn1cnc(O)c1

- C-O: [OH] + [CH2]Cn1cnc(O)c1, 401
- C-C: [CH2]O + [CH2]n1cnc(O)c1, 342
- C-N: [CH2]CO + OC1=C[N]C=N1, 309
- C-O: OCCn1c[c]nc1 + [OH], 490
- O-H: [O]CCn1cnc(O)c1 + [H], 448
- C-H: O[CH]Cn1cnc(O)c1 + [H], 404
- C-H: OC[CH]n1cnc(O)c1 + [H], 395
- C-H: OCCn1[c]nc(O)c1 + [H], 494
- O-H: [O]c1cn(CCO)cn1 + [H], 349
- C-H: OCCn1[c]c(O)nc1 + [H], 484

## O=c1cc[nH]c(=O)[nH]1

- C-H: O=c1[c]c[nH]c(=O)[nH]1 + [H], 501
- C-H: O=c1c[c][nH]c(=O)[nH]1 + [H], 475
- N-H: O=C1C=C[N]C(=O)N1 + [H], 423
- N-H: O=C1C=CNC(=O)[N]1 + [H], 512

## C1CCSCSC1

- C-H: [CH]1CCSCSC1 + [H], 399
- C-H: [CH]1CCCSCS1 + [H], 380
- C-H: [CH]1SCCCCS1 + [H], 359

## C#CC=CN

- C-C: [C]#C + [CH]=CN, 600
- C-N: [CH]=CC#C + [NH2], 453
- C-H: [C]#CC=CN + [H], 499
- C-H: C#C[C]=CN + [H], 442
- C-H: C#CC=[C]N + [H], 461
- N-H: C#CC=C[NH] + [H], 363

## C=CCOCC=CCc1ccccc1

- C-C: [CH]=C + [CH2]OCC=CCc1ccccc1, 406
- C-O: [CH2]C=C + [O]CC=CCc1ccccc1, 295
- C-O: C=CC[O] + [CH2]C=CCc1ccccc1, 299
- C-C: [CH2]OCC=C + [CH]=CCc1ccccc1, 411
- C-C: [CH]=CCOCC=C + [CH2]c1ccccc1, 374
- C-C: [CH2]C=CCOCC=C + [c]1ccccc1, 371
- C-H: [CH]=CCOCC=CCc1ccccc1 + [H], 468
- C-H: C=[C]COCC=CCc1ccccc1 + [H], 458
- C-H: C=C[CH]OCC=CCc1ccccc1 + [H], 335
- C-H: C=CCO[CH]C=CCc1ccccc1 + [H], 339
- C-H: C=CCOC[C]=CCc1ccccc1 + [H], 458
- C-H: C=CCOCC=[C]Cc1ccccc1 + [H], 451
- C-H: C=CCOCC=C[CH]c1ccccc1 + [H], 328
- C-H: C=CCOCC=CCc1[c]cccc1 + [H], 471
- C-H: C=CCOCC=CCc1c[c]ccc1 + [H], 471
- C-H: C=CCOCC=CCc1cc[c]cc1 + [H], 472

## CC1CC([N+](=O)[O-])CCC1N(C)C

- C-C: [CH3] + CN(C)C1[CH]CC([N+](=O)[O-])CC1, 372
- C-N: CC1[CH]CCC([N+](=O)[O-])C1 + C[N]C, 325
- C-N: C[N]C1CCC([N+](=O)[O-])CC1C + [CH3], 319
- C-H: [CH2]C1CC([N+](=O)[O-])CCC1N(C)C + [H], 426
- C-H: C[C]1CC([N+](=O)[O-])CCC1N(C)C + [H], 406
- C-H: CC1[CH]C([N+](=O)[O-])CCC1N(C)C + [H], 416
- C-H: CC1C[C]([N+](=O)[O-])CCC1N(C)C + [H], 395
- C-H: CC1CC([N+](=O)[O-])[CH]CC1N(C)C + [H], 415
- C-H: CC1CC([N+](=O)[O-])C[CH]C1N(C)C + [H], 414
- C-H: CC1CC([N+](=O)[O-])CC[C]1N(C)C + [H], 390
- C-H: [CH2]N(C)C1CCC([N+](=O)[O-])CC1C + [H], 392
- C-N: CC1C[CH]CCC1N(C)C + O=[N+][O-], 264

## COCC=COCCC(C)=O

- C-O: [CH3] + CC(=O)CCOC=CC[O], 350
- C-O: C[O] + [CH2]C=COCCC(C)=O, 293
- C-C: [CH2]OC + [CH]=COCCC(C)=O, 411
- C-O: [CH]=CCOC + CC(=O)CC[O], 423
- C-O: COCC=C[O] + [CH2]CC(C)=O, 268
- C-C: [CH2]OC=CCOC + [CH2]C(C)=O, 347
- C-C: [CH2]COC=CCOC + C[C]=O, 351
- C-C: COCC=COCC[C]=O + [CH3], 356
- C-H: [CH2]OCC=COCCC(C)=O + [H], 402
- C-H: CO[CH]C=COCCC(C)=O + [H], 352
- C-H: COC[C]=COCCC(C)=O + [H], 464
- C-H: COCC=[C]OCCC(C)=O + [H], 454
- C-H: COCC=CO[CH]CC(C)=O + [H], 408
- C-H: COCC=COC[CH]C(C)=O + [H], 390
- C-H: [CH2]C(=O)CCOC=CCOC + [H], 403